## Geometry and vibrations of COCC/C(=N\O)C1CC1, C7H13NO2, calculated (gas phase, Å, at the energy minimum)

Vibrational wavenumbers, cm⁻¹: 56, 87, 89, 97, 198, 212, 220, 238, 306, 345, 364, 421, 423, 487, 574, 649, 771, 794, 841, 859, 899, 917, 972, 990, 1041, 1055, 1065, 1083, 1109, 1137, 1170, 1188, 1205, 1209, 1224, 1253, 1286, 1299, 1350, 1383, 1418, 1452, 1477, 1480, 1484, 1500, 1514, 1522, 1534, 1690, 2988, 2995, 3050, 3056, 3070, 3120, 3138, 3150, 3156, 3191, 3236, 3252, 3850
Zero-point energy: 124.6 kcal/mol
Entropy at 298.15 K (vibrations below 60 cm^-1 counted as 60): 432.2 J/(mol K)
Rotational constants (GHz): 1.430, 1.094, 0.716

23
C7H13NO2
H 0.7435 -2.4248 -2.3068
H 0.2829 2.7837 -2.5759
O 0.5955 2.1922 -1.8888
H -2.7155 -0.6903 1.5391
H -0.9353 -1.0377 1.3540
N -0.5825 1.9882 -1.1328
H -0.4025 1.0427 2.6662
C 0.9117 -2.6757 -1.2554
C -0.3605 1.2417 -0.1143
H 1.0229 0.3208 1.2378
H 1.2900 -0.1755 -1.7520
C -1.3931 0.9447 2.2486
C -1.7116 -0.2991 1.4798
H 2.4572 -0.7151 -0.5296
C -1.5377 1.0050 0.7459
C 0.9942 0.6759 0.2087
H -2.1755 1.4077 2.8295
H -2.4331 1.4779 0.3711
H 1.9563 -2.9786 -1.1309
C 1.4035 -0.4663 -0.7049
O 0.5961 -1.5893 -0.4171
H 1.7290 1.4740 0.1041
H 0.2643 -3.5020 -0.9760